## Calculated conformers (isolated molecules, atoms numbered as in the SMILES, hydrogens last, machine-learned potential, ±0.1 kcal/mol)

### C[C@H]1C[C@@H]2CCNC[C@H]2[C@@H]1S

conformer,shape,relative energy (kcal/mol)
1,C9-C10-S11-H28 -60°; C3 on C4 equatorial; C10 on C9 equatorial,0.00
2,C9-C10-S11-H28 177°; C3 on C4 equatorial; C10 on C9 equatorial,0.62
3,C9-C10-S11-H28 -61°; C3 on C4 equatorial; C10 on C9 equatorial,0.65
4,C9-C10-S11-H28 177°; C3 on C4 equatorial; C10 on C9 equatorial,1.15
5,C9-C10-S11-H28 -59°,6.12

### C[C@H]1C[C@@H]2CCNC[C@@H]2[C@H]1S

conformer,shape,relative energy (kcal/mol)
1,C9-C10-S11-H28 -180°; C3 on C4 axial; C10 on C9 equatorial,0.00
2,C9-C10-S11-H28 -56°; C3 on C4 axial; C10 on C9 equatorial,0.09
3,C9-C10-S11-H28 -57°; C3 on C4 axial; C10 on C9 equatorial,0.63
4,C9-C10-S11-H28 53°,2.11
5,C9-C10-S11-H28 58°,2.51

### C=C[C@]1(C#N)C[C@H]2[C@H](CCC[C@H]2C#CC(C)C)CO1

conformer,shape,relative energy (kcal/mol)
1,C1-C2-C3-C4 -123°; C2 on C3 equatorial; C4 on C3 axial; C12 on C7 equatorial; C9 on C8 axial; C6 on C7 axial; C18 on C8 equatorial; C13 on C12 equatorial,0.00
2,C1-C2-C3-C4 111°; C2 on C3 equatorial; C4 on C3 axial; C12 on C7 equatorial; C9 on C8 axial; C6 on C7 axial; C18 on C8 equatorial; C13 on C12 equatorial,0.68
3,C1-C2-C3-C4 -112°,6.62
4,C1-C2-C3-C4 7°,7.03
5,C1-C2-C3-C4 4°,7.49

### C=C[C@]1(C#N)C[C@H]2[C@H](CCC[C@@H]2C#CC(C)C)CO1

conformer,shape,relative energy (kcal/mol)
1,C1-C2-C3-C4 9°,0.00
2,C1-C2-C3-C4 9°,0.00
3,C1-C2-C3-C4 -122°,0.19
4,C1-C2-C3-C4 -118°,0.24
5,C1-C2-C3-C4 -120°,0.73

### C=C[C@]1(C#N)C[C@H]2[C@@H](CCC[C@@H]2C#CC(C)C)CO1

conformer,shape,relative energy (kcal/mol)
1,C1-C2-C3-C4 9°; C2 on C3 equatorial; C4 on C3 axial; C12 on C7 equatorial; C9 on C8 equatorial; C6 on C7 equatorial; C18 on C8 equatorial; C13 on C12 equatorial,0.00
2,C1-C2-C3-C4 -122°; C2 on C3 equatorial; C4 on C3 axial; C12 on C7 equatorial; C9 on C8 equatorial; C6 on C7 equatorial; C18 on C8 equatorial; C13 on C12 equatorial,0.25
3,C1-C2-C3-C4 -123°; C2 on C3 equatorial; C4 on C3 axial; C12 on C7 equatorial; C9 on C8 equatorial; C6 on C7 equatorial; C18 on C8 equatorial; C13 on C12 equatorial,0.39
4,C1-C2-C3-C4 110°; C2 on C3 equatorial; C4 on C3 axial; C12 on C7 equatorial; C9 on C8 equatorial; C6 on C7 equatorial; C18 on C8 equatorial; C13 on C12 equatorial,1.08
5,C1-C2-C3-C4 9°,6.12

### C=CC/C=C\O[C@H](C=C)COC

conformer,shape,relative energy (kcal/mol)
1,C1-C2-C3-C4 5°; C2-C3-C4-C5 -104°; C4-C5-O6-C7 170°; C5-O6-C7-C8 -78°; O6-C7-C8-C9 -9°,0.00
2,C1-C2-C3-C4 118°; C2-C3-C4-C5 -111°; C4-C5-O6-C7 163°; C5-O6-C7-C8 -80°; O6-C7-C8-C9 -2°,0.09
3,C1-C2-C3-C4 9°; C2-C3-C4-C5 -107°; C4-C5-O6-C7 -177°; C5-O6-C7-C8 -151°; O6-C7-C8-C9 2°,0.34
4,C1-C2-C3-C4 -118°; C2-C3-C4-C5 -115°; C4-C5-O6-C7 -175°; C5-O6-C7-C8 -68°; O6-C7-C8-C9 122°,1.05
5,C1-C2-C3-C4 -118°; C2-C3-C4-C5 -113°; C4-C5-O6-C7 -156°; C5-O6-C7-C8 -163°; O6-C7-C8-C9 7°,1.44